## Bond dissociation enthalpies of CC(CO)=[N+]=[N-] (calculated, gas phase, 298.15 K, some bonds left out, ±1.8 kJ/mol)

bond: radicals formed; bond dissociation enthalpy (kJ/mol)
- C-O: [CH2]C(C)=[N+]=[N-] + [OH] (hydroxyl radical); 273
- C-H: CC([CH]O)=[N+]=[N-] + [H] (hydrogen atom); 288
- C-H: [CH2]C(CO)=[N+]=[N-] + [H] (hydrogen atom); 313
- C-C: [CH3] (methyl radical) + [N-]=[N+]=[C]CO; 362
- O-H: CC(C[O])=[N+]=[N-] + [H] (hydrogen atom); 435